**Computed geometry (isolated molecules, Å, at the energy minimum)**

37
C8H14ClN9O3SSi
N 1.37 -2.96 4.67
H 1.14 -0.77 -3.64
H 0.18 -1.68 -1.47
C 0.58 0.16 -3.71
C 2.72 1.51 -1.96
N -1.59 1.35 0.35
H 0.23 3.59 -1.71
O -0.55 0.99 3.95
N 1.04 -2.33 3.49
N 0.59 0.56 2.18
H 0.37 3.36 -3.45
O -0.57 -3.68 4.09
N 0.47 -3.74 5.05
H -1.60 0.27 -1.50
H 0.85 0.62 0.05
C -0.52 -0.26 2.27
C -1.08 0.31 -0.53
C 0.03 2.89 -2.52
C -0.13 -2.81 3.21
N 0.57 1.32 3.17
C -1.40 -1.09 0.08
H 3.23 0.56 -1.79
C -0.95 -2.57 1.97
N -1.21 -0.02 3.34
Cl -3.20 -1.18 0.24
H 0.86 0.66 -4.63
H -1.30 2.25 -0.01
N 0.32 0.48 -0.80
H -0.48 -0.11 -3.79
Si 0.90 1.26 -2.24
O -1.61 -3.46 1.52
H 2.91 2.16 -1.10
H -2.60 1.33 0.38
S -0.90 -2.38 -1.10
H 3.18 1.98 -2.83
N -0.79 -1.31 1.39
H -1.05 2.76 -2.60
SMILES: C[Si](C)(C)N[C@H](N)[C@](S)(Cl)N(C(=O)c1nnno1)c1nnon1